## Enthalpies of isomers of C5H8BrN3, computed (isolated molecules, 298.15 K, ±1.7 kJ/mol)

isomer: enthalpy above the lowest of these (kJ/mol)
CC(C)n1cnnc1Br: 20
CN(C)c1cc(Br)n[nH]1: 61
CN(C)c1c[nH]c(Br)n1: 9
CN(C)c1nc(Br)c[nH]1: 0
N#CN1CCN(Br)CC1: 117
CN(C)c1cc(Br)[nH]n1: 55